**Reaction energies (calculated, gas phase, 298.15 K, ±0.7 kcal/mol)**

| reaction | type | reaction enthalpy (kcal/mol) |
| --- | --- | --- |
| CC(C)c1cn[nH]n1 + nitric acid (O[N+](=O)[O-]) → CC(C)c1n[nH]nc1[N+](=O)[O-] + water (O) | nitration of the aromatic ring with nitric acid | -24.5 |
| CC1C=CCCC1C(=O)O + hydrogen bromide (Br) → CC1C(Br)CCCC1C(=O)O | addition of hydrogen bromide to the C=C bond | -17.5 |
| CSC=O + hydrogen peroxide (OO) → CS(=O)C=O + water (O) | oxidation of the sulfur atom with hydrogen peroxide | -38.6 |
| CC(=O)NC=CCCc1ccccc1 + hydrogen bromide (Br) → CC(=O)NCC(Br)CCc1ccccc1 | addition of hydrogen bromide to the C=C bond | -14.2 |
| NCC(O)C=Cc1ccncc1 + nitric acid (O[N+](=O)[O-]) → NCC(O)C=Cc1ccnc([N+](=O)[O-])c1 + water (O) | nitration of the aromatic ring with nitric acid | -29.6 |
| CC(=O)OCOP(=O)(O)OP(=O)(O)O + water (O) → CC(=O)OCO + O=P(O)(O)OP(=O)(O)O | hydrolysis of the phosphate | -1.2 |
| C#Cc1cnccc1C(=O)OC + nitric acid (O[N+](=O)[O-]) → C#Cc1c(C(=O)OC)ccnc1[N+](=O)[O-] + water (O) | nitration of the aromatic ring with nitric acid | -23.8 |
| O=COCC1CCC1 + hydrogen peroxide (OO) → O=C(O)OCC1CCC1 + water (O) | oxidation of the C(=O)-H group with hydrogen peroxide | -81.4 |